Isomers, computed (isolated molecules, 298.15 K)

**C9H15NO2Si (±0.02 eV)**

isomer: relative enthalpy (eV)
COc1ccc([C@](N)(O)C[SiH3])cc1: 0.000
C[Si](C)(C)/C(Cc1ccco1)=N/O: 0.609
C[Si](C)(C)[C@@H]1C=C[C@H]([N+](=O)[O-])C=C1: 1.770

**C17H24O2 (±0.013 eV)**

Cc1cccc([C@H](C)[C@H]2CO[C@@H]3COCC[C@H]3C2)c1: 0.000
Cc1cccc([C@H](C)[C@H]2CO[C@H]3COCC[C@@H]3C2)c1: 0.031
Cc1cccc([C@H](C)[C@@H]2CO[C@H]3COCC[C@H]3C2)c1: 0.063
Cc1cccc([C@H](C)[C@H]2CO[C@@H]3COCC[C@@H]3C2)c1: 0.248

**C7H15O2P (±0.009 eV)**

CP(C)/C=C/OCCCO: 0.000
CP(C)/C=C\OCCCO: 0.090

**C10H13ClN2 (±0.01 eV)**

CN(C)[C@H]1N[C@H]1c1ccc(Cl)cc1: 0.000
CN(C)[C@H]1N[C@@H]1c1ccc(Cl)cc1: 0.099

**C12H12O2 (±0.01 eV)**

C=CO[C@H](/C=C/C=O)c1ccccc1: 0.000
C=CO[C@H](/C=C\C=O)c1ccccc1: 0.100

**C8H14ClOP (±0.009 eV)**

CP(C)[C@H]1CC[C@@H](CCl)C1=O: 0.000
CP(C)[C@H]1CC[C@H](CCl)C1=O: 0.005

**C5H12N2S (±0.016 eV)**

N[C@H]1CCC[C@@H](S)N1: 0.000
C/N=C(\CS)N(C)C: 0.970
NNC1CCSCC1: 1.026

**C5H5F3O4 (±0.02 eV)**

O=C(O)CC(=O)OCC(F)(F)F: 0.000
O=C(O)[C@H](O)C(=O)CC(F)(F)F: 0.301
CC(=O)OC(=O)COC(F)(F)F: 0.458
O=C(/C=C/C(O)O)OC(F)(F)F: 0.978
O=CCOC(=O)OCC(F)(F)F: 0.978
O=CCC(=O)[C@H](O)OC(F)(F)F: 1.215